# Deprotonation enthalpies (computed, isolated molecules, 298.15 K, ±2 kJ/mol)

## COc1ccc(N)[nH]1

ion formed	atom	deprotonation enthalpy (kJ/mol)
COc1ccc(N)[n-]1	N	1480
COc1ccc([NH-])[nH]1	N	1558

## CCc1c[nH]c(C)n1

ion formed	atom	deprotonation enthalpy (kJ/mol)
CCc1c[n-]c(C)n1	N	1470

## CC(=O)c1cc([Si](C)(C)C)on1

ion formed	atom	deprotonation enthalpy (kJ/mol)
[CH2-]C(=O)c1cc([Si](C)(C)C)on1	C	1504

## CC(=O)Oc1cc(-c2ccccc2)[nH]n1

ion formed	atom	deprotonation enthalpy (kJ/mol)
CC(=O)Oc1cc(-c2ccccc2)[n-]n1	N	1412
[CH2-]C(=O)Oc1cc(-c2ccccc2)[nH]n1	C	1517

## Nc1cocc1C(=O)O

ion formed	atom	deprotonation enthalpy (kJ/mol)
Nc1cocc1C(=O)[O-]	O	1411
[NH-]c1cocc1C(=O)O	N	1541

## O=C(Br)CC1CO1

ion formed	atom	deprotonation enthalpy (kJ/mol)
O=C(Br)[CH-]C1CO1	C	1413